# Bond dissociation enthalpies (calculated, isolated molecules, 298.15 K, some bonds left out, from a machine-learned potential, ±1.9 kJ/mol)

## NN1CCN(Cl)CC1

| bond | radicals formed | bond dissociation enthalpy (kJ/mol) |
| --- | --- | --- |
| N-N | amino radical ([NH2]) + ClN1CC[N]CC1 | 269.9 |
| Cl-N | NN1CC[N]CC1 + chlorine atom ([Cl]) | 247.8 |
| N-H | [NH]N1CCN(Cl)CC1 + hydrogen atom ([H]) | 344.3 |
| C-H | NN1[CH]CN(Cl)CC1 + hydrogen atom ([H]) | 393.3 |

## C=CC=COC(C)=O

| bond | radicals formed | bond dissociation enthalpy (kJ/mol) |
| --- | --- | --- |
| C-C | vinyl radical ([CH]=C) + [CH]=COC(C)=O | 495.6 |
| C-O | [CH]=CC=C + CC([O])=O | 422.7 |
| C-O | C=CC=C[O] + acetyl radical (C[C]=O) | 279.5 |
| C-C | C=CC=CO[C]=O + methyl radical ([CH3]) | 400.4 |
| C-H | [CH]=CC=COC(C)=O + hydrogen atom ([H]) | 468.7 |
| C-H | C=[C]C=COC(C)=O + hydrogen atom ([H]) | 425.7 |
| C-H | C=C[C]=COC(C)=O + hydrogen atom ([H]) | 440.9 |
| C-H | C=CC=[C]OC(C)=O + hydrogen atom ([H]) | 475.5 |
| C-H | [CH2]C(=O)OC=CC=C + hydrogen atom ([H]) | 411.0 |

## C#CC(CN)CO

| bond | radicals formed | bond dissociation enthalpy (kJ/mol) |
| --- | --- | --- |
| C-C | [C]#C + NC[CH]CO | 524.5 |
| C-C | C#C[CH]CO + [CH2]N | 309.3 |
| C-N | C#CC([CH2])CO + amino radical ([NH2]) | 368.1 |
| C-C | C#C[CH]CN + [CH2]O | 325.4 |
| C-O | C#CC([CH2])CN + hydroxyl radical ([OH]) | 404.5 |
| C-H | [C]#CC(CN)CO + hydrogen atom ([H]) | 555.9 |
| C-H | C#C[C](CN)CO + hydrogen atom ([H]) | 371.3 |
| C-H | C#CC([CH]N)CO + hydrogen atom ([H]) | 390.3 |
| N-H | C#CC(C[NH])CO + hydrogen atom ([H]) | 425.4 |
| C-H | C#CC([CH]O)CN + hydrogen atom ([H]) | 390.2 |
| O-H | C#CC(CN)C[O] + hydrogen atom ([H]) | 443.0 |

## ClC1CCCCNC1

| bond | radicals formed | bond dissociation enthalpy (kJ/mol) |
| --- | --- | --- |
| C-Cl | chlorine atom ([Cl]) + [CH]1CCCCNC1 | 351.3 |
| C-H | Cl[C]1CCCCNC1 + hydrogen atom ([H]) | 394.8 |
| C-H | ClC1[CH]CCCNC1 + hydrogen atom ([H]) | 407.6 |
| C-H | ClC1C[CH]CCNC1 + hydrogen atom ([H]) | 404.9 |
| C-H | ClC1CC[CH]CNC1 + hydrogen atom ([H]) | 405.1 |
| C-H | ClC1CCC[CH]NC1 + hydrogen atom ([H]) | 378.6 |
| N-H | ClC1CCCC[N]C1 + hydrogen atom ([H]) | 398.9 |
| C-H | ClC1[CH]NCCCC1 + hydrogen atom ([H]) | 362.6 |

## O=S(=O)(O)CC1CO1

| bond | radicals formed | bond dissociation enthalpy (kJ/mol) |
| --- | --- | --- |
| O-S | O=[S](=O)CC1CO1 + hydroxyl radical ([OH]) | 387.4 |
| C-S | O=[S](=O)O + [CH2]C1CO1 | 325.5 |
| C-C | [CH2]S(=O)(=O)O + [CH]1CO1 | 420.9 |
| O-H | [O]S(=O)(=O)CC1CO1 + hydrogen atom ([H]) | 464.8 |
| C-H | O=S(=O)(O)[CH]C1CO1 + hydrogen atom ([H]) | 414.5 |
| C-H | O=S(=O)(O)C[C]1CO1 + hydrogen atom ([H]) | 428.1 |
| C-H | O=S(=O)(O)CC1[CH]O1 + hydrogen atom ([H]) | 441.7 |

## NC(=S)CF

| bond | radicals formed | bond dissociation enthalpy (kJ/mol) |
| --- | --- | --- |
| C-N | amino radical ([NH2]) + FC[C]=S | 420.1 |
| C-C | N[C]=S + [CH2]F | 365.5 |
| C-F | [CH2]C(N)=S + fluorine atom ([F]) | 433.0 |
| N-H | [NH]C(=S)CF + hydrogen atom ([H]) | 420.9 |
| C-H | NC(=S)[CH]F + hydrogen atom ([H]) | 371.5 |

## O=[N+]([O-])CPCl

| bond | radicals formed | bond dissociation enthalpy (kJ/mol) |
| --- | --- | --- |
| C-P | [CH2][N+](=O)[O-] + [PH]Cl | 282.8 |
| Cl-P | O=[N+]([O-])C[PH] + chlorine atom ([Cl]) | 341.6 |
| C-H | O=[N+]([O-])[CH]PCl + hydrogen atom ([H]) | 396.6 |
| P-H | O=[N+]([O-])C[P]Cl + hydrogen atom ([H]) | 326.2 |
| C-N | O=[N+][O-] + [CH2]PCl | 228.2 |

## O=CCOCCO

| bond | radicals formed | bond dissociation enthalpy (kJ/mol) |
| --- | --- | --- |
| C-C | formyl radical ([CH]=O) + [CH2]OCCO | 327.7 |
| C-O | [CH2]C=O + [O]CCO | 322.0 |
| C-O | [O]CC=O + [CH2]CO | 365.6 |
| C-C | [CH2]OCC=O + [CH2]O | 356.4 |
| C-O | [CH2]COCC=O + hydroxyl radical ([OH]) | 401.0 |
| C-H | O=[C]COCCO + hydrogen atom ([H]) | 371.1 |
| C-H | O=C[CH]OCCO + hydrogen atom ([H]) | 349.3 |
| C-H | O=CCO[CH]CO + hydrogen atom ([H]) | 404.5 |
| C-H | O=CCOC[CH]O + hydrogen atom ([H]) | 389.5 |
| O-H | [O]CCOCC=O + hydrogen atom ([H]) | 446.9 |